**Bond dissociation enthalpies (computed, gas phase, 298.15 K, machine-learned potential, ±2 kJ/mol)**

COC(=O)c1cc(C2CC2)ccc1C1CC1

bond: radicals formed, bond dissociation enthalpy (kJ/mol)
C-O: methyl radical ([CH3]) + [O]C(=O)c1cc(C2CC2)ccc1C1CC1, 357.6
C-O: methoxy radical (C[O]) + O=[C]c1cc(C2CC2)ccc1C1CC1, 412.9
C-C: CO[C]=O + [c]1cc(C2CC2)ccc1C1CC1, 436.8
C-C: COC(=O)c1c[c]ccc1C1CC1 + [CH]1CC1, 473.9
C-C: COC(=O)c1[c]ccc(C2CC2)c1 + [CH]1CC1, 464.4
C-H: [CH2]OC(=O)c1cc(C2CC2)ccc1C1CC1 + hydrogen atom ([H]), 414.1
C-H: COC(=O)c1[c]c(C2CC2)ccc1C1CC1 + hydrogen atom ([H]), 470.5
C-H: COC(=O)c1cc([C]2CC2)ccc1C1CC1 + hydrogen atom ([H]), 411.5
C-H: COC(=O)c1cc(C2[CH]C2)ccc1C1CC1 + hydrogen atom ([H]), 454.6
C-H: COC(=O)c1cc(C2CC2)[c]cc1C1CC1 + hydrogen atom ([H]), 468.7
C-H: COC(=O)c1cc(C2CC2)c[c]c1C1CC1 + hydrogen atom ([H]), 469.0
C-H: COC(=O)c1cc(C2CC2)ccc1[C]1CC1 + hydrogen atom ([H]), 405.5
C-H: COC(=O)c1cc(C2CC2)ccc1C1[CH]C1 + hydrogen atom ([H]), 453.5

BrCCCCCCc1ccccc1

C-Br: bromine atom ([Br]) + [CH2]CCCCCc1ccccc1, 300.4
C-C: [CH2]Br + [CH2]CCCCc1ccccc1, 377.8
C-C: [CH2]CBr + [CH2]CCCc1ccccc1, 365.9
C-C: [CH2]CCBr + [CH2]CCc1ccccc1, 375.6
C-C: [CH2]CCCBr + [CH2]Cc1ccccc1, 376.1
C-C: [CH2]CCCCBr + benzyl radical ([CH2]c1ccccc1), 325.4
C-C: [CH2]CCCCCBr + phenyl radical ([c]1ccccc1), 431.8
C-H: Br[CH]CCCCCc1ccccc1 + hydrogen atom ([H]), 414.1
C-H: BrC[CH]CCCCc1ccccc1 + hydrogen atom ([H]), 399.7
C-H: BrCC[CH]CCCc1ccccc1 + hydrogen atom ([H]), 410.3
C-H: BrCCC[CH]CCc1ccccc1 + hydrogen atom ([H]), 409.0
C-H: BrCCCC[CH]Cc1ccccc1 + hydrogen atom ([H]), 416.2
C-H: BrCCCCC[CH]c1ccccc1 + hydrogen atom ([H]), 370.0
C-H: BrCCCCCCc1[c]cccc1 + hydrogen atom ([H]), 470.0
C-H: BrCCCCCCc1c[c]ccc1 + hydrogen atom ([H]), 470.2
C-H: BrCCCCCCc1cc[c]cc1 + hydrogen atom ([H]), 472.0

O=CC=CC=Cc1ccccc1

C-C: formyl radical ([CH]=O) + [CH]=CC=Cc1ccccc1, 415.9
C-C: [CH]=CC=O + [CH]=Cc1ccccc1, 500.9
C-C: [CH]=CC=CC=O + phenyl radical ([c]1ccccc1), 496.7
C-H: O=[C]C=CC=Cc1ccccc1 + hydrogen atom ([H]), 377.9
C-H: O=C[C]=CC=Cc1ccccc1 + hydrogen atom ([H]), 474.5
C-H: O=CC=[C]C=Cc1ccccc1 + hydrogen atom ([H]), 413.1
C-H: O=CC=C[C]=Cc1ccccc1 + hydrogen atom ([H]), 418.4
C-H: O=CC=CC=[C]c1ccccc1 + hydrogen atom ([H]), 442.1
C-H: O=CC=CC=Cc1[c]cccc1 + hydrogen atom ([H]), 469.2
C-H: O=CC=CC=Cc1c[c]ccc1 + hydrogen atom ([H]), 471.8
C-H: O=CC=CC=Cc1cc[c]cc1 + hydrogen atom ([H]), 473.2